Conformers (calculated, isolated molecules, atoms numbered as in the SMILES, hydrogens last, from a machine-learned potential, ±0.4 kJ/mol):

**CN[C@@](F)(C=O)[C@@H](Oc1nnns1)N(C)C**

conformer,shape,ΔE (kJ/mol)
1,C1-N2-C3-F4 -47°; N2-C3-C5-O6 -112°; N2-C3-C7-O8 -153°; C3-C7-O8-C9 -128°; C7-O8-C9-N10 -8°,0.00
2,C1-N2-C3-F4 61°; N2-C3-C5-O6 -149°; N2-C3-C7-O8 -168°; C3-C7-O8-C9 -118°; C7-O8-C9-N10 -14°,5.90
3,C1-N2-C3-F4 173°; N2-C3-C5-O6 9°; N2-C3-C7-O8 68°; C3-C7-O8-C9 -125°; C7-O8-C9-N10 -4°,10.56
4,C1-N2-C3-F4 -56°; N2-C3-C5-O6 12°; N2-C3-C7-O8 142°; C3-C7-O8-C9 -84°; C7-O8-C9-N10 -5°,10.79

**CN[C@@](F)(C=O)[C@H](Oc1nnns1)N(C)C**

conformer,shape,ΔE (kJ/mol)
1,C1-N2-C3-F4 51°; N2-C3-C5-O6 101°; N2-C3-C7-O8 -179°; C3-C7-O8-C9 132°; C7-O8-C9-N10 7°,0.00
2,C1-N2-C3-F4 -178°; N2-C3-C5-O6 98°; N2-C3-C7-O8 175°; C3-C7-O8-C9 135°; C7-O8-C9-N10 6°,1.56
3,C1-N2-C3-F4 -64°; N2-C3-C5-O6 48°; N2-C3-C7-O8 179°; C3-C7-O8-C9 161°; C7-O8-C9-N10 -14°,6.39
4,C1-N2-C3-F4 44°; N2-C3-C5-O6 -8°; N2-C3-C7-O8 -60°; C3-C7-O8-C9 98°; C7-O8-C9-N10 16°,7.33
5,C1-N2-C3-F4 49°; N2-C3-C5-O6 84°; N2-C3-C7-O8 -178°; C3-C7-O8-C9 135°; C7-O8-C9-N10 150°,11.93

**C#Cc1cccc2ccc(OCCOCC)cc12**

conformer,shape,ΔE (kJ/mol)
1,C9-C10-O11-C12 180°; C10-O11-C12-C13 -180°; O11-C12-C13-O14 -180°; C12-C13-O14-C15 180°; C13-O14-C15-C16 -180°,0.00
2,C9-C10-O11-C12 180°; C10-O11-C12-C13 81°; O11-C12-C13-O14 180°; C12-C13-O14-C15 -178°; C13-O14-C15-C16 180°,3.44
3,C9-C10-O11-C12 -166°; C10-O11-C12-C13 -98°; O11-C12-C13-O14 75°; C12-C13-O14-C15 -174°; C13-O14-C15-C16 180°,3.67
4,C9-C10-O11-C12 -179°; C10-O11-C12-C13 180°; O11-C12-C13-O14 179°; C12-C13-O14-C15 84°; C13-O14-C15-C16 179°,5.25
5,C9-C10-O11-C12 177°; C10-O11-C12-C13 -77°; O11-C12-C13-O14 -71°; C12-C13-O14-C15 84°; C13-O14-C15-C16 171°,5.97

**CCNC(=S)N[SiH3]**

conformer,shape,ΔE (kJ/mol)
1,C1-C2-N3-C4 -85°; C2-N3-C4-S5 -4°; N3-C4-N6-Si7 179°,0.00
2,C1-C2-N3-C4 -180°; C2-N3-C4-S5 180°; N3-C4-N6-Si7 180°,1.41
3,C1-C2-N3-C4 -172°; C2-N3-C4-S5 3°; N3-C4-N6-Si7 -179°,1.51
4,C1-C2-N3-C4 78°; C2-N3-C4-S5 -176°; N3-C4-N6-Si7 179°,2.95
5,C1-C2-N3-C4 82°; C2-N3-C4-S5 4°; N3-C4-N6-Si7 -22°,12.09

17
CCNC(=S)N[SiH3] conformer 1, 0.00 kJ/mol
C 1.969 -1.829 -0.389
C 0.477 -1.862 -0.673
N -0.090 -0.535 -0.835
C -0.499 0.236 0.189
S -0.508 -0.249 1.786
N -0.941 1.486 -0.124
Si -1.529 2.574 1.116
H 2.511 -1.350 -1.204
H 2.353 -2.842 -0.273
H 2.159 -1.280 0.531
H 0.266 -2.417 -1.586
H -0.055 -2.339 0.147
H -0.060 -0.122 -1.752
H -0.947 1.755 -1.096
H -2.733 2.068 1.786
H -1.889 3.757 0.303
H -0.484 2.949 2.076

17
CCNC(=S)N[SiH3] conformer 2, 1.41 kJ/mol
C -0.391 2.807 0.684
C 0.135 1.487 0.157
N -0.772 0.417 0.522
C -0.614 -0.883 0.219
S -1.709 -2.056 0.682
N 0.487 -1.234 -0.492
Si 0.772 -2.910 -0.923
H -1.372 3.026 0.264
H -0.476 2.781 1.770
H 0.283 3.617 0.415
H 1.126 1.290 0.575
H 0.233 1.535 -0.931
H -1.600 0.633 1.050
H 1.134 -0.510 -0.761
H 0.972 -3.763 0.254
H 2.049 -2.798 -1.663
H -0.259 -3.440 -1.823

17
CCNC(=S)N[SiH3] conformer 3, 1.51 kJ/mol
C -3.014 0.045 0.199
C -1.771 -0.234 -0.621
N -0.592 -0.031 0.201
C 0.663 -0.042 -0.280
S 1.033 -0.222 -1.895
N 1.672 0.110 0.624
Si 3.344 0.138 0.108
H -3.905 -0.111 -0.405
H -3.021 1.075 0.556
H -3.075 -0.621 1.060
H -1.776 -1.254 -1.008
H -1.707 0.431 -1.480
H -0.725 0.010 1.197
H 1.423 0.237 1.593
H 3.769 -1.133 -0.490
H 4.037 0.320 1.403
H 3.647 1.280 -0.763

17
CCNC(=S)N[SiH3] conformer 4, 2.95 kJ/mol
C -0.935 1.830 1.090
C 0.534 1.493 0.874
N 0.852 0.104 1.146
C 0.603 -0.944 0.338
S 0.921 -2.518 0.798
N 0.086 -0.698 -0.893
Si -0.228 -2.017 -2.005
H -1.576 1.221 0.454
H -1.219 1.645 2.124
H -1.121 2.879 0.863
H 0.846 1.738 -0.143
H 1.159 2.094 1.532
H 1.204 -0.151 2.052
H -0.103 0.257 -1.151
H -0.766 -1.278 -3.170
H -1.256 -2.937 -1.505
H 0.997 -2.718 -2.405

**N#Cc1ccc(CC(=O)/C=C/F)cc1**

conformer,shape,ΔE (kJ/mol)
1,C5-C6-C7-C8 66°; C6-C7-C8-O9 -110°; C7-C8-C10-C11 179°,0.00
2,C5-C6-C7-C8 62°; C6-C7-C8-O9 -110°; C7-C8-C10-C11 177°,0.01
3,C5-C6-C7-C8 99°; C6-C7-C8-O9 2°; C7-C8-C10-C11 179°,1.95

**N#Cc1ccc(CC(=O)/C=C\F)cc1**

conformer,shape,ΔE (kJ/mol)
1,C5-C6-C7-C8 -55°; C6-C7-C8-O9 99°; C7-C8-C10-C11 -7°,0.00
2,C5-C6-C7-C8 90°; C6-C7-C8-O9 0°; C7-C8-C10-C11 0°,2.24
3,C5-C6-C7-C8 120°; C6-C7-C8-O9 110°; C7-C8-C10-C11 -177°,9.43